**Calculated reaction enthalpies from bond strengths (isolated molecules, 298.15 K, bond dissociation enthalpies in kcal/mol, ±0.5 kcal/mol)**

NC(=O)C(=C=O)CF + chloromethane, CCl → CC(=C=O)C(N)=O + FCCl: ΔH 0.9 kcal/mol
  broken: C-C in NC(=O)C(=C=O)CF 97.0, C-Cl in chloromethane, CCl 83.6
  formed: C-C in CC(=C=O)C(N)=O 94.8, C-Cl in FCCl 84.9

NCc1cocc1S + chloromethane, CCl → Cc1cocc1S + NCCl: ΔH -3.9 kcal/mol
  broken: C-C in NCc1cocc1S 105.3, C-Cl in chloromethane, CCl 83.6
  formed: C-C in Cc1cocc1S 110.9, C-Cl in NCCl 81.9